Distorted molecules, computed positions (Å), relaxed positions (Å), forces (meV/Å, ±9) and work on the way back, half of force times distance (meV). Atoms in the order of the SMILES, hydrogens last

# O=C(O)/C=C/C[SiH3]

O1: at (-1.194, -2.461, -1.203); relaxed (-1.194, -2.461, -1.203); force (-156, -108, -404); work (0)
C2: at (-1.244, -1.325, -1.601); relaxed (-1.244, -1.325, -1.601); force (472, 862, 1097); work (0)
O3: at (-1.655, -0.928, -2.800); relaxed (-1.678, -1.012, -2.842); force (-1200, -3727, -2386); work (220)
C4: at (-0.864, -0.118, -0.846); relaxed (-0.864, -0.118, -0.846); force (186, -64, 509); work (0)
C5: at (-0.410, -0.228, 0.406); relaxed (-0.410, -0.228, 0.406); force (5, 67, -8); work (0)
C6: at (0.048, 0.906, 1.250); relaxed (0.048, 0.906, 1.250); force (9, -11, 21); work (0)
Si7: at (1.928, 0.948, 1.357); relaxed (1.928, 0.948, 1.357); force (-8, 1, -4); work (0)
H8: at (-1.905, -1.850, -3.263); relaxed (-1.905, -1.850, -3.263); force (679, 2967, 1152); work (0)
H9: at (-0.972, 0.836, -1.343); relaxed (-0.972, 0.836, -1.343); force (4, 2, 8); work (0)
H10: at (-0.334, -1.229, 0.819); relaxed (-0.334, -1.229, 0.819); force (-1, -8, 4); work (0)
H11: at (-0.301, 1.859, 0.850); relaxed (-0.301, 1.859, 0.850); force (2, 1, 5); work (0)
H12: at (-0.338, 0.804, 2.267); relaxed (-0.338, 0.804, 2.267); force (-2, 12, 5); work (0)
H13: at (2.352, 2.019, 2.279); relaxed (2.352, 2.019, 2.279); force (5, 1, 3); work (0)
H14: at (2.488, 1.200, 0.017); relaxed (2.488, 1.200, 0.017); force (5, 3, -3); work (0)
H15: at (2.424, -0.350, 1.854); relaxed (2.424, -0.350, 1.854); force (0, 3, 2); work (0)

Sum of the work: 220 meV. Energy above the relaxed shape: 239 meV

# CC(=O)CCCc1ccccc1

C1: at (1.132, -1.796, -2.465); relaxed (1.132, -1.796, -2.465); force (-38, 14, 6); work (0)
C2: at (1.736, -1.250, -1.197); relaxed (1.736, -1.250, -1.197); force (15, 4, -17); work (0)
O3: at (2.755, -0.593, -1.208); relaxed (2.755, -0.593, -1.208); force (-2, -6, 7); work (0)
C4: at (0.998, -1.572, 0.084); relaxed (0.998, -1.572, 0.084); force (-15, 25, -6); work (0)
C5: at (1.445, -0.756, 1.287); relaxed (1.445, -0.756, 1.287); force (9, 14, -24); work (0)
C6: at (1.179, 0.748, 1.142); relaxed (1.179, 0.748, 1.142); force (9, -17, -28); work (0)
C7: at (-0.252, 1.054, 0.794); relaxed (-0.252, 1.054, 0.794); force (-394, 105, -191); work (0)
C8: at (-1.264, 0.920, 1.746); relaxed (-1.264, 0.920, 1.746); force (23, -2, 37); work (0)
C9: at (-2.592, 1.161, 1.415); relaxed (-2.592, 1.161, 1.415); force (232, 61, -376); work (0)
C10: at (-2.932, 1.538, 0.119); relaxed (-2.932, 1.538, 0.119); force (597, 556, -2341); work (0)
C11: at (-1.965, 1.713, -0.960); relaxed (-1.935, 1.678, -0.839); force (2619, -3138, 10557); work (733)
C12: at (-0.606, 1.436, -0.500); relaxed (-0.606, 1.436, -0.500); force (-1595, 652, -1744); work (0)
H13: at (1.820, -1.664, -3.294); relaxed (1.820, -1.664, -3.294); force (8, -1, -5); work (0)
H14: at (0.203, -1.261, -2.672); relaxed (0.203, -1.261, -2.672); force (16, -7, 9); work (0)
H15: at (0.876, -2.849, -2.347); relaxed (0.876, -2.849, -2.347); force (4, 1, 0); work (0)
H16: at (1.152, -2.639, 0.268); relaxed (1.152, -2.639, 0.268); force (6, -28, 8); work (0)
H17: at (-0.073, -1.454, -0.098); relaxed (-0.073, -1.454, -0.098); force (7, 3, 1); work (0)
H18: at (2.512, -0.907, 1.450); relaxed (2.512, -0.907, 1.450); force (-11, 3, 10); work (0)
H19: at (0.922, -1.132, 2.169); relaxed (0.922, -1.132, 2.169); force (-6, -6, 12); work (0)
H20: at (1.440, 1.238, 2.082); relaxed (1.440, 1.238, 2.082); force (-10, 0, -13); work (0)
H21: at (1.835, 1.151, 0.373); relaxed (1.835, 1.151, 0.373); force (5, 9, -9); work (0)
H22: at (-1.007, 0.631, 2.757); relaxed (-1.007, 0.631, 2.757); force (-2, 0, 1); work (0)
H23: at (-3.362, 1.058, 2.167); relaxed (-3.362, 1.058, 2.167); force (-11, 22, -78); work (0)
H24: at (-3.964, 1.729, -0.140); relaxed (-3.964, 1.729, -0.140); force (-149, -36, 200); work (0)
H25: at (-2.187, 1.977, -1.846); relaxed (-2.187, 1.977, -1.846); force (-1537, 1824, -6111); work (0)
H26: at (0.171, 1.553, -1.246); relaxed (0.171, 1.553, -1.246); force (220, -52, 97); work (0)

Sum of the work: 733 meV. Energy above the relaxed shape: 689 meV

# C=CC[C@H]1CC[C@H]1C#CC

C1: at (3.048, 1.666, 0.297); relaxed (3.030, 1.767, 0.382); force (5457, 4410, 6969); work (470)
C2: at (2.295, 1.284, -0.615); relaxed (2.306, 1.163, -0.560); force (-2798, -3444, -3607); work (94)
C3: at (0.939, 0.748, -0.456); relaxed (0.894, 0.706, -0.386); force (-894, -2756, 6951); work (321)
C4: at (0.745, -0.868, -0.365); relaxed (0.778, -0.808, -0.508); force (2294, 3314, -6987); work (637)
C5: at (1.285, -1.546, 0.824); relaxed (1.313, -1.564, 0.729); force (1670, -3067, -1262); work (111)
C6: at (-0.188, -1.650, 1.259); relaxed (-0.130, -1.634, 1.275); force (-694, -585, 2168); work (-7)
C7: at (-0.658, -1.374, -0.164); relaxed (-0.641, -1.359, -0.163); force (-1598, 1275, 487); work (-4)
C8: at (-1.888, -0.524, -0.376); relaxed (-1.800, -0.502, -0.348); force (9845, -8326, 1411); work (361)
C9: at (-2.640, 0.302, -0.498); relaxed (-2.747, 0.234, -0.486); force (-9465, 7535, -638); work (246)
C10: at (-3.913, 1.086, -0.619); relaxed (-3.899, 1.116, -0.652); force (2642, 750, -4056); work (97)
H11: at (4.205, 2.032, 0.195); relaxed (4.054, 2.066, 0.204); force (-3034, -1269, -9); work (207)
H12: at (2.607, 1.892, 1.327); relaxed (2.610, 1.986, 1.355); force (769, -303, -1344); work (-32)
H13: at (2.837, 0.952, -1.448); relaxed (2.763, 0.960, -1.524); force (155, -16, -1978); work (69)
H14: at (0.483, 0.916, 0.749); relaxed (0.519, 1.032, 0.588); force (1309, 685, -3265); work (326)
H15: at (0.236, 1.064, -1.101); relaxed (0.253, 1.166, -1.142); force (-2305, 1355, -2225); work (95)
H16: at (1.123, -1.135, -1.485); relaxed (1.170, -1.128, -1.474); force (-317, -75, 2483); work (6)
H17: at (2.131, -1.025, 1.325); relaxed (2.055, -1.042, 1.330); force (-984, -428, 208); work (42)
H18: at (1.678, -2.594, 0.406); relaxed (1.695, -2.550, 0.469); force (-638, 1989, 1372); work (82)
H19: at (-0.383, -0.812, 1.967); relaxed (-0.359, -0.799, 1.934); force (-393, -788, -441); work (-3)
H20: at (-0.592, -2.631, 1.586); relaxed (-0.457, -2.558, 1.743); force (553, 753, 600); work (112)
H21: at (-0.761, -2.310, -0.673); relaxed (-0.793, -2.305, -0.683); force (-152, -501, -347); work (3)
H22: at (-4.402, 0.674, -1.635); relaxed (-4.494, 0.819, -1.513); force (515, 1159, 2646); work (222)
H23: at (-4.501, 1.138, 0.253); relaxed (-4.538, 1.085, 0.229); force (-827, -448, 777); work (18)
H24: at (-3.519, 2.145, -0.825); relaxed (-3.579, 2.146, -0.801); force (-1109, -1220, 84); work (34)

Sum of the work: 3506 meV. Energy above the relaxed shape: 3754 meV

# N#C/C=C/C=[N+]=[N-]

N1: at (-3.318, 0.818, -0.583); relaxed (-3.404, 0.793, -0.565); force (-4855, -160, -950); work (202)
C2: at (-2.221, 0.921, -0.387); relaxed (-2.264, 0.840, -0.358); force (2217, -96, 470); work (-37)
C3: at (-0.880, 0.890, -0.104); relaxed (-0.866, 0.915, -0.105); force (-2362, 12835, 227); work (144)
C4: at (-0.233, -0.104, 0.016); relaxed (-0.108, -0.198, -0.030); force (9352, -12639, 1360); work (1147)
C5: at (1.360, -0.323, 0.275); relaxed (1.299, -0.181, 0.221); force (-7958, 15173, -513); work (1334)
N6: at (1.926, -1.318, 0.369); relaxed (1.953, -1.313, 0.276); force (6805, -12451, -287); work (74)
N7: at (2.512, -2.338, 0.300); relaxed (2.518, -2.295, 0.324); force (-1193, 1927, 681); work (46)
H8: at (-0.409, 1.970, 0.107); relaxed (-0.444, 1.901, 0.023); force (-898, -2382, -650); work (125)
H9: at (-0.638, -1.119, -0.097); relaxed (-0.574, -1.164, -0.165); force (-296, 533, -97); work (-18)
H10: at (1.890, 0.746, 0.412); relaxed (1.891, 0.705, 0.377); force (-811, -2742, -240); work (60)

Sum of the work: 3077 meV. Energy above the relaxed shape: 2900 meV

# COC(=O)[C@H]1CCC[C@@H]1N[N+](=O)[O-]

C1: at (0.374, 3.322, -1.734); relaxed (0.386, 3.331, -1.743); force (8, 1368, -142); work (7)
O2: at (0.770, 2.137, -1.119); relaxed (0.791, 2.110, -1.108); force (736, -1299, 561); work (28)
C3: at (-0.230, 1.341, -0.700); relaxed (-0.217, 1.338, -0.691); force (1798, 362, 236); work (12)
O4: at (-1.362, 1.661, -0.830); relaxed (-1.382, 1.639, -0.813); force (-2289, 186, -128); work (20)
C5: at (0.248, 0.080, -0.074); relaxed (0.271, 0.054, -0.083); force (1310, -1375, -543); work (35)
C6: at (1.379, 0.121, 0.975); relaxed (1.357, 0.171, 0.988); force (-2109, 2747, 1296); work (100)
C7: at (1.282, -1.211, 1.634); relaxed (1.319, -1.218, 1.626); force (2422, -1349, 231); work (49)
C8: at (-0.171, -1.572, 1.716); relaxed (-0.176, -1.555, 1.726); force (-609, 914, 1269); work (16)
C9: at (-0.838, -0.684, 0.662); relaxed (-0.857, -0.700, 0.635); force (30, -2503, -2480); work (53)
N10: at (-1.807, -1.414, -0.251); relaxed (-1.783, -1.409, -0.240); force (1010, 28, 1082); work (18)
N11: at (-1.308, -2.323, -1.171); relaxed (-1.265, -2.292, -1.161); force (1017, 1293, 1580); work (50)
O12: at (-0.213, -2.812, -0.891); relaxed (-0.188, -2.809, -0.904); force (-489, -253, -475); work (-3)
O13: at (-1.991, -2.509, -2.138); relaxed (-1.954, -2.512, -2.144); force (-433, -673, -1011); work (-4)
H14: at (-0.191, 3.955, -1.045); relaxed (-0.203, 3.934, -1.056); force (-27, -156, -146); work (3)
H15: at (1.281, 3.848, -2.022); relaxed (1.305, 3.838, -2.010); force (29, -118, 78); work (1)
H16: at (-0.207, 3.135, -2.619); relaxed (-0.207, 3.114, -2.627); force (-365, -116, -277); work (2)
H17: at (0.665, -0.560, -0.891); relaxed (0.667, -0.561, -0.895); force (-459, 395, 355); work (-1)
H18: at (2.306, 0.429, 0.562); relaxed (2.326, 0.440, 0.574); force (896, -13, -273); work (7)
H19: at (1.067, 0.940, 1.738); relaxed (1.077, 0.936, 1.717); force (611, -1101, -1028); work (16)
H20: at (1.818, -1.928, 0.980); relaxed (1.809, -1.930, 0.961); force (-350, 132, 260); work (-1)
H21: at (1.844, -1.244, 2.600); relaxed (1.823, -1.255, 2.589); force (-658, 46, -638); work (10)
H22: at (-0.363, -2.623, 1.600); relaxed (-0.372, -2.611, 1.580); force (-110, -233, -150); work (1)
H23: at (-0.550, -1.252, 2.716); relaxed (-0.570, -1.272, 2.700); force (76, -363, -661); work (8)
H24: at (-1.453, 0.003, 1.097); relaxed (-1.505, 0.040, 1.102); force (-1759, 1781, 1289); work (82)
H25: at (-2.480, -0.834, -0.708); relaxed (-2.451, -0.822, -0.723); force (-283, 301, -284); work (0)

Sum of the work: 509 meV. Energy above the relaxed shape: 506 meV